Molecules relaxed and distorted: calculated positions (bohr); atoms in the order of the SMILES, hydrogens last

C=Cc1nccc([SiH3])n1

0.3242 hartree higher:
C1: at (0.277, -1.953, 6.337)
C2: at (1.702, -1.340, 3.823)
C3: at (0.239, -0.630, 1.747)
N4: at (-2.571, -0.553, 1.800)
C5: at (-3.673, 0.244, -0.313)
C6: at (-2.475, 0.921, -1.986)
C7: at (0.188, 0.823, -2.632)
Si8: at (1.978, 1.632, -5.375)
N9: at (1.572, 0.118, -0.443)
H10: at (1.892, -2.323, 7.887)
H11: at (-1.172, -1.834, 6.420)
H12: at (3.628, -1.273, 3.553)
H13: at (-5.684, 0.317, 0.400)
H14: at (-3.654, 1.586, -3.955)
H15: at (3.585, 3.678, -4.448)
H16: at (3.419, -0.691, -5.974)
H17: at (0.297, 2.296, -7.450)

Relaxed:
C1: at (0.681, -1.950, 6.202)
C2: at (1.675, -1.326, 3.969)
C3: at (0.157, -0.562, 1.774)
N4: at (-2.368, -0.496, 2.024)
C5: at (-3.668, 0.204, -0.001)
C6: at (-2.516, 0.842, -2.275)
C7: at (0.107, 0.724, -2.366)
Si8: at (2.034, 1.511, -5.243)
N9: at (1.448, 0.014, -0.320)
H10: at (1.877, -2.498, 7.760)
H11: at (-1.340, -1.915, 6.483)
H12: at (3.693, -1.353, 3.651)
H13: at (-5.705, 0.256, 0.200)
H14: at (-3.618, 1.405, -3.899)
H15: at (3.736, 3.634, -4.665)
H16: at (3.516, -0.719, -5.998)
H17: at (0.289, 2.231, -7.298)

Fc1ccc(C/N=C/c2cccs2)cc1

Relaxed:
F1: at (-8.765, -1.892, 5.257)
C2: at (-6.837, -0.716, 4.092)
C3: at (-5.264, 0.821, 5.496)
C4: at (-3.268, 2.020, 4.268)
C5: at (-2.871, 1.692, 1.689)
C6: at (-0.738, 3.049, 0.372)
N7: at (0.551, 1.383, -1.385)
C8: at (2.910, 1.061, -1.059)
C9: at (4.389, -0.582, -2.682)
C10: at (6.928, -1.079, -2.499)
C11: at (7.782, -2.787, -4.377)
C12: at (5.868, -3.541, -5.942)
S13: at (3.036, -2.197, -5.154)
C14: at (-4.496, 0.120, 0.335)
C15: at (-6.491, -1.098, 1.528)
H16: at (-5.593, 1.056, 7.496)
H17: at (-2.010, 3.219, 5.343)
H18: at (-1.507, 4.622, -0.725)
H19: at (0.556, 3.844, 1.784)
H20: at (3.954, 1.998, 0.463)
H21: at (8.118, -0.248, -1.065)
H22: at (9.709, -3.425, -4.564)
H23: at (5.981, -4.821, -7.519)
H24: at (-4.174, -0.166, -1.661)
H25: at (-7.763, -2.322, 0.507)

0.3245 hartree higher:
F1: at (-8.717, -1.824, 5.432)
C2: at (-6.697, -0.919, 3.684)
C3: at (-5.378, 0.911, 5.258)
C4: at (-3.242, 2.028, 4.432)
C5: at (-2.924, 1.622, 1.770)
C6: at (-0.966, 3.369, 0.604)
N7: at (0.475, 1.666, -1.315)
C8: at (2.516, 0.828, -1.065)
C9: at (4.301, -0.577, -2.589)
C10: at (6.905, -0.772, -2.641)
C11: at (7.737, -2.704, -4.224)
C12: at (5.720, -3.611, -5.939)
S13: at (2.667, -2.099, -5.178)
C14: at (-4.828, 0.083, 0.289)
C15: at (-6.614, -0.735, 1.415)
H16: at (-5.531, 0.784, 7.768)
H17: at (-2.116, 3.654, 5.226)
H18: at (-1.655, 4.915, -0.706)
H19: at (0.578, 3.763, 1.656)
H20: at (4.029, 1.775, 0.262)
H21: at (8.406, -0.072, -1.044)
H22: at (9.939, -3.350, -4.319)
H23: at (5.913, -4.834, -7.713)
H24: at (-4.054, -0.278, -1.369)
H25: at (-7.651, -2.136, 0.573)

CC(=O)CC(=S)CCO

Relaxed:
C1: at (3.789, -0.280, 3.741)
C2: at (1.206, -0.002, 2.627)
O3: at (-0.206, 1.710, 3.212)
C4: at (0.406, -1.964, 0.668)
C5: at (0.741, -0.883, -1.969)
S6: at (3.541, -0.362, -3.119)
C7: at (-1.621, -0.279, -3.411)
C8: at (-3.122, 1.958, -2.322)
O9: at (-4.376, 1.385, -0.044)
H10: at (3.883, -2.062, 4.775)
H11: at (4.200, 1.287, 4.997)
H12: at (5.169, -0.387, 2.214)
H13: at (1.581, -3.640, 0.851)
H14: at (-1.568, -2.439, 0.998)
H15: at (-2.865, -1.928, -3.387)
H16: at (-1.112, 0.155, -5.358)
H17: at (-4.570, 2.455, -3.698)
H18: at (-1.872, 3.587, -2.105)
H19: at (-3.207, 1.686, 1.328)

0.1028 hartree higher:
C1: at (3.881, -0.376, 3.587)
C2: at (1.337, 0.032, 2.680)
O3: at (-0.290, 1.552, 3.241)
C4: at (0.472, -2.019, 0.678)
C5: at (0.865, -1.006, -2.009)
S6: at (3.586, -0.198, -2.890)
C7: at (-1.709, -0.264, -3.433)
C8: at (-3.296, 2.000, -2.485)
O9: at (-4.530, 1.274, 0.264)
H10: at (3.823, -1.816, 4.763)
H11: at (4.186, 1.162, 4.832)
H12: at (5.304, -0.553, 1.990)
H13: at (1.534, -3.630, 0.687)
H14: at (-1.556, -2.309, 0.897)
H15: at (-2.881, -2.005, -3.596)
H16: at (-1.104, -0.035, -5.355)
H17: at (-4.471, 2.590, -3.593)
H18: at (-1.829, 3.555, -2.013)
H19: at (-2.988, 1.925, 1.276)

CN(C[S@](C)=O)C(=O)Cc1ccc(F)cc1

Relaxed:
C1: at (-3.325, -2.904, -0.900)
N2: at (-3.066, -1.354, 1.369)
C3: at (-3.333, -2.557, 3.783)
S4: at (-0.574, -4.363, 4.810)
C5: at (1.704, -1.886, 4.458)
O6: at (-0.035, -6.243, 2.793)
C7: at (-2.701, 1.196, 1.326)
O8: at (-2.471, 2.434, 3.266)
C9: at (-2.482, 2.452, -1.239)
C10: at (0.235, 2.429, -2.126)
C11: at (0.893, 1.429, -4.471)
C12: at (3.394, 1.412, -5.287)
C13: at (5.219, 2.411, -3.711)
F14: at (7.639, 2.404, -4.476)
C15: at (4.640, 3.423, -1.370)
C16: at (2.135, 3.426, -0.588)
H17: at (-5.185, -2.674, -1.759)
H18: at (-1.868, -2.430, -2.268)
H19: at (-3.041, -4.861, -0.363)
H20: at (-4.854, -3.946, 3.731)
H21: at (-3.700, -1.136, 5.223)
H22: at (3.513, -2.687, 5.014)
H23: at (1.189, -0.305, 5.667)
H24: at (1.760, -1.312, 2.484)
H25: at (-3.123, 4.387, -0.969)
H26: at (-3.687, 1.560, -2.646)
H27: at (-0.560, 0.662, -5.689)
H28: at (3.926, 0.641, -7.099)
H29: at (6.127, 4.191, -0.204)
H30: at (1.638, 4.202, 1.236)

0.0055 hartree higher:
C1: at (-3.325, -2.904, -0.900)
N2: at (-3.066, -1.354, 1.369)
C3: at (-3.333, -2.557, 3.783)
S4: at (-0.574, -4.363, 4.810)
C5: at (1.704, -1.886, 4.458)
O6: at (-0.035, -6.243, 2.793)
C7: at (-2.701, 1.196, 1.326)
O8: at (-2.471, 2.434, 3.266)
C9: at (-2.482, 2.452, -1.239)
C10: at (0.235, 2.429, -2.126)
C11: at (0.893, 1.429, -4.471)
C12: at (3.394, 1.412, -5.287)
C13: at (5.219, 2.411, -3.711)
F14: at (7.639, 2.404, -4.476)
C15: at (4.640, 3.423, -1.370)
C16: at (2.135, 3.426, -0.588)
H17: at (-5.185, -2.674, -1.759)
H18: at (-1.868, -2.430, -2.268)
H19: at (-3.041, -4.861, -0.363)
H20: at (-4.854, -3.946, 3.731)
H21: at (-3.672, -1.249, 5.108)
H22: at (3.513, -2.687, 5.014)
H23: at (1.189, -0.305, 5.667)
H24: at (1.760, -1.312, 2.484)
H25: at (-3.123, 4.387, -0.969)
H26: at (-3.687, 1.560, -2.646)
H27: at (-0.560, 0.662, -5.689)
H28: at (3.926, 0.641, -7.099)
H29: at (6.127, 4.191, -0.204)
H30: at (1.638, 4.202, 1.236)